# Computed conformers (gas phase, atoms numbered as in the SMILES, hydrogens last, ±0.4 kJ/mol)

## C=C[C@@H]1CS[C@@H](Cc2ncncc2CO)CN[C@H]1O

conformer	shape	ΔE (kJ/mol)
1	C1-C2-C3-C4 -113°; S5-C6-C7-C8 -169°; C6-C7-C8-N9 -92°; C12-C13-C14-O15 -109°; C13-C14-O15-H33 58°	0.00
2	C1-C2-C3-C4 12°; S5-C6-C7-C8 -56°; C6-C7-C8-N9 -59°; C12-C13-C14-O15 126°; C13-C14-O15-H33 -36°	3.18
3	C1-C2-C3-C4 0°; S5-C6-C7-C8 -170°; C6-C7-C8-N9 -93°; C12-C13-C14-O15 -109°; C13-C14-O15-H33 57°	5.70
4	C1-C2-C3-C4 3°; S5-C6-C7-C8 -174°; C6-C7-C8-N9 52°; C12-C13-C14-O15 7°; C13-C14-O15-H33 74°	8.30
5	C1-C2-C3-C4 106°; S5-C6-C7-C8 -170°; C6-C7-C8-N9 26°; C12-C13-C14-O15 115°; C13-C14-O15-H33 177°	8.53

## C=C[C@@H]1CS[C@H](Cc2ncncc2CO)CN[C@@H]1O

conformer	shape	ΔE (kJ/mol)
1	C1-C2-C3-C4 -115°; S5-C6-C7-C8 -175°; C6-C7-C8-N9 -53°; C12-C13-C14-O15 105°; C13-C14-O15-H33 98°; hydrogen bond O15-H···O19 1.92 Å; hydrogen bond N17-H···O15 2.23 Å	0.00
2	C1-C2-C3-C4 -3°; S5-C6-C7-C8 69°; C6-C7-C8-N9 67°; C12-C13-C14-O15 -89°; C13-C14-O15-H33 -43°	4.76
3	C1-C2-C3-C4 20°; S5-C6-C7-C8 -178°; C6-C7-C8-N9 -54°; C12-C13-C14-O15 -111°; C13-C14-O15-H33 -171°	11.95
4	C1-C2-C3-C4 -120°; S5-C6-C7-C8 71°; C6-C7-C8-N9 66°; C12-C13-C14-O15 111°; C13-C14-O15-H33 178°	11.99
5	C1-C2-C3-C4 -121°; S5-C6-C7-C8 80°; C6-C7-C8-N9 71°; C12-C13-C14-O15 -79°; C13-C14-O15-H33 -60°	14.54

## C=C[C@@H]1CS[C@@H](OCC(N)=O)O1

conformer	shape	ΔE (kJ/mol)
1	C1-C2-C3-C4 -114°; S5-C6-O7-C8 -172°; C6-O7-C8-C9 178°; O7-C8-C9-N10 -1°; C8-C9-N10-H22 -1°	0.00
2	C1-C2-C3-C4 -114°; S5-C6-O7-C8 -167°; C6-O7-C8-C9 87°; O7-C8-C9-N10 11°; C8-C9-N10-H22 172°	2.67
3	C1-C2-C3-C4 117°; S5-C6-O7-C8 -167°; C6-O7-C8-C9 87°; O7-C8-C9-N10 11°; C8-C9-N10-H22 172°	4.74
4	C1-C2-C3-C4 114°; S5-C6-O7-C8 65°; C6-O7-C8-C9 84°; O7-C8-C9-N10 30°; C8-C9-N10-H22 -20°	5.01
5	C1-C2-C3-C4 -118°; S5-C6-O7-C8 -144°; C6-O7-C8-C9 -90°; O7-C8-C9-N10 14°; C8-C9-N10-H22 13°; hydrogen bond N10-H···O12 2.01 Å	6.10

## C=C[C@@H]1CS[C@H](OCC(N)=O)O1

conformer	shape	ΔE (kJ/mol)
1	C1-C2-C3-C4 110°; S5-C6-O7-C8 -64°; C6-O7-C8-C9 -93°; O7-C8-C9-N10 -20°; C8-C9-N10-H22 176°	0.00
2	C1-C2-C3-C4 116°; S5-C6-O7-C8 -63°; C6-O7-C8-C9 170°; O7-C8-C9-N10 -7°; C8-C9-N10-H22 3°	1.20
3	C1-C2-C3-C4 -116°; S5-C6-O7-C8 178°; C6-O7-C8-C9 -168°; O7-C8-C9-N10 6°; C8-C9-N10-H22 -180°	4.26
4	C1-C2-C3-C4 -17°; S5-C6-O7-C8 -62°; C6-O7-C8-C9 -92°; O7-C8-C9-N10 -20°; C8-C9-N10-H22 173°	5.39

## C=C[C@@H]1CS[C@@H]2C[C@@H]2[C@@H]1CCC[C@H]1Cc2ccccc2O1

conformer	shape	ΔE (kJ/mol)
1	C1-C2-C3-C4 -122°; C8-C9-C10-C11 59°; C9-C10-C11-C12 175°; C10-C11-C12-C13 179°; C11-C12-C13-C14 65°	0.00
2	C1-C2-C3-C4 -122°; C8-C9-C10-C11 60°; C9-C10-C11-C12 178°; C10-C11-C12-C13 -65°; C11-C12-C13-C14 -172°	0.33
3	C1-C2-C3-C4 -5°; C8-C9-C10-C11 172°; C9-C10-C11-C12 -179°; C10-C11-C12-C13 -58°; C11-C12-C13-C14 -164°	3.55
4	C1-C2-C3-C4 -5°; C8-C9-C10-C11 173°; C9-C10-C11-C12 -178°; C10-C11-C12-C13 -59°; C11-C12-C13-C14 -170°	3.55
5	C1-C2-C3-C4 -6°; C8-C9-C10-C11 61°; C9-C10-C11-C12 56°; C10-C11-C12-C13 61°; C11-C12-C13-C14 169°	6.68

## C=C[C@@H]1CS[C@H]2C[C@@H]2[C@@H]1CCC[C@@H]1Cc2ccccc2O1

conformer	shape	ΔE (kJ/mol)
1	C1-C2-C3-C4 3°; C8-C9-C10-C11 50°; C9-C10-C11-C12 50°; C10-C11-C12-C13 -178°; C11-C12-C13-C14 178°; C2 on C3 equatorial; C7 on C6 equatorial; C7 on C8 equatorial; C10 on C9 axial	0.00
2	C1-C2-C3-C4 -124°; C8-C9-C10-C11 69°; C9-C10-C11-C12 -179°; C10-C11-C12-C13 -177°; C11-C12-C13-C14 -64°; C2 on C3 equatorial; C7 on C6 equatorial; C7 on C8 equatorial; C10 on C9 axial	0.32
3	C1-C2-C3-C4 3°; C8-C9-C10-C11 63°; C9-C10-C11-C12 59°; C10-C11-C12-C13 58°; C11-C12-C13-C14 43°; C2 on C3 equatorial; C7 on C6 equatorial; C7 on C8 equatorial; C10 on C9 axial	2.07
4	C1-C2-C3-C4 -121°; C8-C9-C10-C11 150°; C9-C10-C11-C12 178°; C10-C11-C12-C13 -175°; C11-C12-C13-C14 -178°; C2 on C3 equatorial; C7 on C6 equatorial; C7 on C8 equatorial; C10 on C9 axial	2.15
5	C1-C2-C3-C4 2°; C8-C9-C10-C11 69°; C9-C10-C11-C12 -177°; C10-C11-C12-C13 -177°; C11-C12-C13-C14 -72°; C2 on C3 equatorial; C7 on C6 equatorial; C7 on C8 equatorial; C10 on C9 axial	3.48